Bond dissociation enthalpy by substituent (calculated, isolated molecules, 298.15 K, from a machine-learned potential, ±2 kJ/mol):

| substituent | molecule | product | bond dissociation enthalpy (kJ/mol) |
| --- | --- | --- | --- |
| ethyl | CCN1CCC(F)CC1 | CCN1C[CH]C(F)CC1 + [H] | 423.7 |
| H | FC1CCNCC1 | FC1[CH]CNCC1 + [H] | 424.7 |
| acetoxy | CC(=O)ON1CCC(F)CC1 | CC(=O)ON1C[CH]C(F)CC1 + [H] | 425.8 |
| ethynyl | C#CN1CCC(F)CC1 | C#CN1C[CH]C(F)CC1 + [H] | 426.2 |
| carbamoyl | NC(=O)N1CCC(F)CC1 | NC(=O)N1C[CH]C(F)CC1 + [H] | 426.7 |

| substituent | molecule | product | bond dissociation enthalpy (kJ/mol) |
| --- | --- | --- | --- |
| 2-thienyl | CC(=O)CC(=O)CC(O)c1cccs1 | [CH2]C(=O)CC(C)=O + O[CH]c1cccs1 | 291.7 |
| 4-fluorophenyl | CC(=O)CC(=O)CC(O)c1ccc(F)cc1 | [CH2]C(=O)CC(C)=O + O[CH]c1ccc(F)cc1 | 300.8 |
| fluoromethyl | CC(=O)CC(=O)CC(O)CF | [CH2]C(=O)CC(C)=O + O[CH]CF | 342.2 |
| H | CC(=O)CC(=O)CCO | [CH2]C(=O)CC(C)=O + [CH2]O | 346.9 |
| trifluoromethyl | CC(=O)CC(=O)CC(O)C(F)(F)F | [CH2]C(=O)CC(C)=O + O[CH]C(F)(F)F | 347.0 |

| substituent | molecule | product | bond dissociation enthalpy (kJ/mol) |
| --- | --- | --- | --- |
| ethyl | CCc1ccc(C2CC2)nc1 | CCc1[c]cc(C2CC2)nc1 + [H] | 467.0 |
| mercapto | Sc1ccc(C2CC2)nc1 | Sc1[c]cc(C2CC2)nc1 + [H] | 469.2 |
| hydroxymethyl | OCc1ccc(C2CC2)nc1 | OCc1[c]cc(C2CC2)nc1 + [H] | 470.8 |
| methoxycarbonyl | COC(=O)c1ccc(C2CC2)nc1 | COC(=O)c1[c]cc(C2CC2)nc1 + [H] | 472.8 |
| acetoxy | CC(=O)Oc1ccc(C2CC2)nc1 | CC(=O)Oc1[c]cc(C2CC2)nc1 + [H] | 473.6 |